## Computed electron affinities of radicals (gas phase, 298.15 K, ±0.5 kcal/mol)

radical	anion	electron affinity (kcal/mol)
CO[CH]C(=O)OCC(C)C	CO[CH-]C(=O)OCC(C)C	32.4
CO[CH]C(=O)OCC(F)(F)F	CO[CH-]C(=O)OCC(F)(F)F	40.6
CO[CH]C(=O)OCC(N)=O	CO[CH-]C(=O)OCC(N)=O	45.3
COCC(=O)O[CH]C(N)=O	COCC(=O)O[CH-]C(N)=O	40.2
COCC(=O)OCC([NH])=O	COCC(=O)OCC([NH-])=O	76.0